Reaction energies, calculated (isolated molecules, 298.15 K, machine-learned potential, ±0.8 kcal/mol):

reaction: reaction enthalpy (kcal/mol); ΔG (kcal/mol)
- O=C(O)N1CCC(c2ccccc2)C1 + ClCl → O=C(O)N1CC(Cl)C(c2ccccc2)C1 + Cl: -30.2; -29.1
- O=C(O)N1CCC(c2ccccc2)C1 + CN → CNC(=O)N1CCC(c2ccccc2)C1 + O: -3.5; -2.0
- O=C(O)N1CCC(c2ccccc2)C1 + CO → COC(=O)N1CCC(c2ccccc2)C1 + O: -4.1; -2.9
- O=C(O)N1CCC(c2ccccc2)C1 + O[N+](=O)[O-] → O=C(O)N1CCC(c2ccccc2[N+](=O)[O-])C1 + O: -27.9; -25.7
- O=C(O)N1CCC(c2ccccc2)C1 + ClCl → O=C(O)N1CCC(c2ccccc2)C1Cl + Cl: -32.1; -31.1
- O=C(O)N1CCC(c2ccccc2)C1 + ClCl → O=C(O)N1CCC(c2cccc(Cl)c2)C1 + Cl: -29.4; -28.8
- O=C(O)N1CCC(c2ccccc2)C1 + O[N+](=O)[O-] → O=C(O)N1CCC(c2cccc([N+](=O)[O-])c2)C1 + O: -30.3; -28.8
- O=C(O)N1CCC(c2ccccc2)C1 + ClCl → O=C(O)N1CCC(c2ccccc2Cl)C1 + Cl: -29.9; -28.7